## Conformers (computed, isolated molecules, atoms numbered as in the SMILES, hydrogens last, machine-learned potential, ±0.4 kJ/mol)

### C1C[C@H]2CSCC[C@H]2O1

conformer	shape	relative energy (kJ/mol)
1	C2 on C3 equatorial; O9 on C8 axial	0.0
2	C2 on C3 axial; O9 on C8 equatorial	6.4
3	differs in other angles	9.7

### C1C[C@H]2CSCC[C@@H]2O1

conformer	shape	relative energy (kJ/mol)
1	C2 on C3 equatorial; O9 on C8 equatorial	0.0
2	differs in other angles	21.2

### C1C[C@H]2CSCCN[C@H]2[C@H]2CC[C@H]2CN1

conformer	shape	relative energy (kJ/mol)
1	differs in other angles	0.0
2	differs in other angles	2.2
3	differs in other angles	4.5
4	differs in other angles	9.4
5	differs in other angles	15.5